Computed enthalpies of isomers of C8H6FNS (isolated molecules, 298.15 K, ±2 kJ/mol):

isomer	enthalpy above the lowest of these (kJ/mol)
Fc1ccc(CN=C=S)cc1	43.5
Fc1cc2cccc(S)c2[nH]1	0.0